# Bonds broken and formed (computed, isolated molecules, 298.15 K, bond dissociation enthalpies in kJ/mol, from a machine-learned potential, ±3 kJ/mol)

CC(=O)Nc1ccc2ccc(N)cc2n1 + C (methane) -> CC(C)=O (acetone) + Nc1ccc2ccc(N)nc2c1; broken C-N in CC(=O)Nc1ccc2ccc(N)cc2n1 365, C-H in C (methane) 438; formed C-C in CC(C)=O (acetone) 352, N-H in Nc1ccc2ccc(N)nc2c1 399; ΔH 803 - 751 = 52 kJ/mol

CC(=O)Nc1ccc2ccc(OC(C)=O)cc2n1 + N (ammonia) -> CC(N)=O (acetamide) + CC(=O)Nc1ccc2ccc(O)cc2n1; broken C-O in CC(=O)Nc1ccc2ccc(OC(C)=O)cc2n1 316, N-H in N (ammonia) 449; formed C-N in CC(N)=O (acetamide) 410, O-H in CC(=O)Nc1ccc2ccc(O)cc2n1 367; ΔH 765 - 777 = -12 kJ/mol